## Computed geometry (gas phase, Å, at the energy minimum)

### CC[C@H]1C[C@@H](N)CS1, C6H13NS

Rotational constants (GHz): 3.410, 1.077, 0.869

21
CC[C@H]1C[C@@H](N)CS1
C 1.4826 -2.0014 -1.9250
C 1.4322 -1.2673 -0.5934
C 0.0568 -0.7069 -0.2755
C -0.0278 0.0083 1.0633
C -1.2370 0.9272 1.0159
N -1.3540 1.7245 2.2265
C -1.0818 1.7171 -0.2861
S -0.4756 0.5359 -1.5266
H 2.4743 -2.4103 -2.1114
H 0.7698 -2.8266 -1.9397
H 1.2368 -1.3301 -2.7477
H 1.7124 -1.9501 0.2142
H 2.1525 -0.4466 -0.5884
H -0.6737 -1.5185 -0.3020
H 0.8729 0.6142 1.2097
H -0.0967 -0.6994 1.8890
H -2.1356 0.3101 0.9399
H -2.1762 2.3124 2.1897
H -0.5548 2.3399 2.3189
H -0.3554 2.5186 -0.1453
H -2.0214 2.1490 -0.6258

### CC[C@H]1C[C@H](/N=N/c2cn[nH]c2)CC[C@]1(C)B(O)O, C12H21BN4O2

Rotational constants (GHz): 0.697, 0.172, 0.154

40
CC[C@H]1C[C@H](/N=N/c2cn[nH]c2)CC[C@]1(C)B(O)O
C -1.5879 0.3490 -2.8947
C -0.9377 1.4130 -2.0187
C -1.2338 1.2479 -0.5219
C -0.9068 -0.1588 -0.0077
C 0.5940 -0.4264 -0.0225
N 0.8216 -1.7546 0.5445
N 1.3582 -2.5371 -0.2670
C 1.5847 -3.8198 0.2586
C 1.3142 -4.3759 1.5321
N 1.7030 -5.6402 1.5911
N 2.2186 -5.8967 0.3703
C 2.1704 -4.8393 -0.4616
C 1.3213 0.6007 0.8361
C 0.9884 2.0217 0.3934
C -0.5240 2.2957 0.3695
C -0.7567 3.7275 -0.1479
B -1.1087 2.2987 1.8491
O -0.2982 2.6929 2.8717
O -2.4085 2.0111 2.1675
H -1.4789 0.6009 -3.9486
H -2.6550 0.2654 -2.6809
H -1.1401 -0.6324 -2.7443
H -1.2997 2.3919 -2.3346
H 0.1395 1.4153 -2.1948
H -2.3211 1.3869 -0.4276
H -1.4224 -0.9195 -0.5943
H -1.2567 -0.2674 1.0231
H 0.9780 -0.4118 -1.0470
H 0.8599 -3.9031 2.3836
H 2.5831 -6.8110 0.1818
H 2.5399 -4.8702 -1.4706
H 2.3972 0.4262 0.7842
H 1.0217 0.4556 1.8773
H 1.4697 2.7330 1.0653
H 1.4038 2.2004 -0.6031
H -0.2469 3.8897 -1.0981
H -1.8190 3.9348 -0.2951
H -0.3663 4.4586 0.5612
H -0.7729 2.7232 3.7054
H -2.9260 1.7241 1.4150